# Computed bond dissociation enthalpies (gas phase, 298.15 K, some bonds left out, ±2 kJ/mol)

## COc1ccnc(CN)c1

bond  radicals formed                            bond dissociation enthalpy (kJ/mol)
C-O   [CH3] (methyl radical) + NCc1cc([O])ccn1   301
C-N   [CH2]c1cc(OC)ccn1 + [NH2] (amino radical)  316
C-H   COc1ccnc([CH]N)c1 + [H] (hydrogen atom)    340
C-C   COc1c[c]ncc1 + [CH2]N                      386
C-H   [CH2]Oc1ccnc(CN)c1 + [H] (hydrogen atom)   412
N-H   COc1ccnc(C[NH])c1 + [H] (hydrogen atom)    415
C-O   C[O] (methoxy radical) + NCc1c[c]ccn1      431
C-H   COc1c[c]nc(CN)c1 + [H] (hydrogen atom)     447
C-H   COc1[c]c(CN)ncc1 + [H] (hydrogen atom)     472
C-H   COc1[c]cnc(CN)c1 + [H] (hydrogen atom)     475

## CC(=O)CC(C)CC(F)(F)F

bond  radicals formed                                 bond dissociation enthalpy (kJ/mol)
C-C   [CH2]C(C)=O + C[CH]CC(F)(F)F                    344
C-C   C[C]=O (acetyl radical) + [CH2]C(C)CC(F)(F)F    353
C-C   [CH3] (methyl radical) + CC(C[C]=O)CC(F)(F)F    356
C-C   CC(=O)C[CH]CC(F)(F)F + [CH3] (methyl radical)   371
C-C   C[CH]CC(C)=O + [CH2]C(F)(F)F                    381
C-H   CC(=O)[CH]C(C)CC(F)(F)F + [H] (hydrogen atom)   388
C-H   C[C](CC(C)=O)CC(F)(F)F + [H] (hydrogen atom)    404
C-H   [CH2]C(=O)CC(C)CC(F)(F)F + [H] (hydrogen atom)  405
C-C   [CH2]C(C)CC(C)=O + F[C](F)F                     422
C-H   CC(=O)CC(C)[CH]C(F)(F)F + [H] (hydrogen atom)   426
C-H   [CH2]C(CC(C)=O)CC(F)(F)F + [H] (hydrogen atom)  428
C-F   CC(=O)CC(C)C[C](F)F + [F] (fluorine atom)       533

## C[SiH2]SC

bond  radicals formed                      bond dissociation enthalpy (kJ/mol)
C-S   C[SiH2][S] + [CH3] (methyl radical)  306
S-Si  C[SiH2] + C[S]                       362
C-Si  [CH3] (methyl radical) + CS[SiH2]    369
Si-H  C[SiH]SC + [H] (hydrogen atom)       380
C-H   [CH2]S[SiH2]C + [H] (hydrogen atom)  397
C-H   [CH2][SiH2]SC + [H] (hydrogen atom)  423

## CN(C)COC(=O)C(O)Br

bond  radicals formed                               bond dissociation enthalpy (kJ/mol)
C-Br  CN(C)COC(=O)[CH]O + [Br] (bromine atom)       236
C-N   [CH3] (methyl radical) + C[N]COC(=O)C(O)Br    347
C-N   C[N]C + [CH2]OC(=O)C(O)Br                     357
C-C   CN(C)CO[C]=O + O[CH]Br                        367
C-H   CN(C)COC(=O)[C](O)Br + [H] (hydrogen atom)    372
C-O   CN(C)COC(=O)[CH]Br + [OH] (hydroxyl radical)  388
C-H   [CH2]N(C)COC(=O)C(O)Br + [H] (hydrogen atom)  394
C-H   CN(C)[CH]OC(=O)C(O)Br + [H] (hydrogen atom)   405
C-O   CN(C)C[O] + O=[C]C(O)Br                       431
O-H   CN(C)COC(=O)C([O])Br + [H] (hydrogen atom)    461

## N#CC1CNCSC1

bond  radicals formed                       bond dissociation enthalpy (kJ/mol)
C-H   N#C[C]1CNCSC1 + [H] (hydrogen atom)   381
C-H   N#CC1CN[CH]SC1 + [H] (hydrogen atom)  390
C-H   N#CC1[CH]NCSC1 + [H] (hydrogen atom)  399
N-H   N#CC1C[N]CSC1 + [H] (hydrogen atom)   405
C-H   N#CC1[CH]SCNC1 + [H] (hydrogen atom)  407
C-C   [C]#N + [CH]1CNCSC1                   497

## O=CC1COC(=O)C1c1ccc(C(F)(F)F)cc1

bond  radicals formed                                            bond dissociation enthalpy (kJ/mol)
C-C   [CH]=O (formyl radical) + O=C1OC[CH]C1c1ccc(C(F)(F)F)cc1   338
C-H   O=CC1COC(=O)[C]1c1ccc(C(F)(F)F)cc1 + [H] (hydrogen atom)   346
C-H   O=C[C]1COC(=O)C1c1ccc(C(F)(F)F)cc1 + [H] (hydrogen atom)   374
C-H   O=[C]C1COC(=O)C1c1ccc(C(F)(F)F)cc1 + [H] (hydrogen atom)   377
C-H   O=CC1[CH]OC(=O)C1c1ccc(C(F)(F)F)cc1 + [H] (hydrogen atom)  406
C-C   O=CC1[CH]C(=O)OC1 + FC(F)(F)c1cc[c]cc1                     409
C-C   O=CC1COC(=O)C1c1cc[c]cc1 + F[C](F)F                        463
C-H   O=CC1COC(=O)C1c1[c]cc(C(F)(F)F)cc1 + [H] (hydrogen atom)   475
C-H   O=CC1COC(=O)C1c1c[c]c(C(F)(F)F)cc1 + [H] (hydrogen atom)   478
C-F   O=CC1COC(=O)C1c1ccc([C](F)F)cc1 + [F] (fluorine atom)      498

## COc1cc(N)cc(P(C)C)c1

bond  radicals formed                                 bond dissociation enthalpy (kJ/mol)
C-O   [CH3] (methyl radical) + CP(C)c1cc(N)cc([O])c1  270
C-P   COc1cc(N)cc([P]C)c1 + [CH3] (methyl radical)    293
C-P   COc1c[c]cc(N)c1 + C[P]C                         356
N-H   COc1cc([NH])cc(P(C)C)c1 + [H] (hydrogen atom)   379
C-H   [CH2]P(C)c1cc(N)cc(OC)c1 + [H] (hydrogen atom)  406
C-H   [CH2]Oc1cc(N)cc(P(C)C)c1 + [H] (hydrogen atom)  408
C-O   C[O] (methoxy radical) + CP(C)c1c[c]cc(N)c1     425
C-N   COc1c[c]cc(P(C)C)c1 + [NH2] (amino radical)     435
C-H   COc1[c]c(P(C)C)cc(N)c1 + [H] (hydrogen atom)    470
C-H   COc1cc(N)[c]c(P(C)C)c1 + [H] (hydrogen atom)    473
C-H   COc1[c]c(N)cc(P(C)C)c1 + [H] (hydrogen atom)    476